## Calculated effects of one substituent (gas phase, 298.15 K, from a machine-learned potential, ±2 kJ/mol)

### Bond dissociation enthalpy

substituent: molecule | product | bond dissociation enthalpy (kJ/mol)
isopropyl: CC(C)CNC(=O)NCCO | CC(C)C[NH] + O=[C]NCCO | 393
carbamoyl: NC(=O)CNC(=O)NCCO | [NH]CC(N)=O + O=[C]NCCO | 393
methoxycarbonyl: COC(=O)CNC(=O)NCCO | COC(=O)C[NH] + O=[C]NCCO | 394
carboxy: O=C(O)CNC(=O)NCCO | [NH]CC(=O)O + O=[C]NCCO | 397
ethyl: CCCNC(=O)NCCO | CCC[NH] + O=[C]NCCO | 397
mercapto: O=C(NCS)NCCO | O=[C]NCCO + [NH]CS | 397
methyl: CCNC(=O)NCCO | CC[NH] + O=[C]NCCO | 397
hydroxymethyl: O=C(NCCO)NCCO | O=[C]NCCO + [NH]CCO | 397
methoxy: COCNC(=O)NCCO | COC[NH] + O=[C]NCCO | 398
cyano: N#CCNC(=O)NCCO | N#CC[NH] + O=[C]NCCO | 398
acetyl: CC(=O)CNC(=O)NCCO | CC(=O)C[NH] + O=[C]NCCO | 399
methylthio: CSCNC(=O)NCCO | CSC[NH] + O=[C]NCCO | 400
phenyl: O=C(NCCO)NCc1ccccc1 | O=[C]NCCO + [NH]Cc1ccccc1 | 400
formyl: O=CCNC(=O)NCCO | [NH]CC=O + O=[C]NCCO | 405
hydroxy: O=C(NCO)NCCO | O=[C]NCCO + [NH]CO | 405
acetoxy: CC(=O)OCNC(=O)NCCO | CC(=O)OC[NH] + O=[C]NCCO | 405
nitro: O=C(NCCO)NC[N+](=O)[O-] | O=[C]NCCO + [NH]C[N+](=O)[O-] | 406
dimethylamino: CN(C)CNC(=O)NCCO | CN(C)C[NH] + O=[C]NCCO | 409
aminomethyl: NCCNC(=O)NCCO | [NH]CCN + O=[C]NCCO | 411
acetamido: CC(=O)NCNC(=O)NCCO | CC(=O)NC[NH] + O=[C]NCCO | 413

substituent: molecule | product | bond dissociation enthalpy (kJ/mol)
bromo: CC(=O)N1CC(Br)CC1=O | CC(=O)N1[CH]C(Br)CC1=O + [H] | 383
methylsulfonyl: CC(=O)N1CC(S(C)(=O)=O)CC1=O | CC(=O)N1[CH]C(S(C)(=O)=O)CC1=O + [H] | 388
methylthio: CSC1CC(=O)N(C(C)=O)C1 | CSC1[CH]N(C(C)=O)C(=O)C1 + [H] | 391
nitro: CC(=O)N1CC([N+](=O)[O-])CC1=O | CC(=O)N1[CH]C([N+](=O)[O-])CC1=O + [H] | 392
acetyl: CC(=O)C1CC(=O)N(C(C)=O)C1 | CC(=O)C1[CH]N(C(C)=O)C(=O)C1 + [H] | 392
tert-butyl: CC(=O)N1CC(C(C)(C)C)CC1=O | CC(=O)N1[CH]C(C(C)(C)C)CC1=O + [H] | 394
methoxycarbonyl: COC(=O)C1CC(=O)N(C(C)=O)C1 | COC(=O)C1[CH]N(C(C)=O)C(=O)C1 + [H] | 396
carboxy: CC(=O)N1CC(C(=O)O)CC1=O | CC(=O)N1[CH]C(C(=O)O)CC1=O + [H] | 396
carbamoyl: CC(=O)N1CC(C(N)=O)CC1=O | CC(=O)N1[CH]C(C(N)=O)CC1=O + [H] | 396
fluoro: CC(=O)N1CC(F)CC1=O | CC(=O)N1[CH]C(F)CC1=O + [H] | 398
methoxy: COC1CC(=O)N(C(C)=O)C1 | COC1[CH]N(C(C)=O)C(=O)C1 + [H] | 398
ethyl: CCC1CC(=O)N(C(C)=O)C1 | CCC1[CH]N(C(C)=O)C(=O)C1 + [H] | 398
acetamido: CC(=O)NC1CC(=O)N(C(C)=O)C1 | CC(=O)NC1[CH]N(C(C)=O)C(=O)C1 + [H] | 398
isopropyl: CC(=O)N1CC(C(C)C)CC1=O | CC(=O)N1[CH]C(C(C)C)CC1=O + [H] | 398
cyclopropyl: CC(=O)N1CC(C2CC2)CC1=O | CC(=O)N1[CH]C(C2CC2)CC1=O + [H] | 399
methyl: CC(=O)N1CC(C)CC1=O | CC(=O)N1[CH]C(C)CC1=O + [H] | 399
hydroxymethyl: CC(=O)N1CC(CO)CC1=O | CC(=O)N1[CH]C(CO)CC1=O + [H] | 400
dimethylamino: CC(=O)N1CC(N(C)C)CC1=O | CC(=O)N1[CH]C(N(C)C)CC1=O + [H] | 400
amino: CC(=O)N1CC(N)CC1=O | CC(=O)N1[CH]C(N)CC1=O + [H] | 402
cyano: CC(=O)N1CC(C#N)CC1=O | CC(=O)N1[CH]C(C#N)CC1=O + [H] | 403

### Deprotonation enthalpy

substituent: molecule | product | deprotonation enthalpy (kJ/mol)
nitro: COc1ccc([N+](=O)[O-])[nH]1 | COc1ccc([N+](=O)[O-])[n-]1 | 1388
methylsulfonyl: COc1ccc(S(C)(=O)=O)[nH]1 | COc1ccc(S(C)(=O)=O)[n-]1 | 1398
cyano: COc1ccc(C#N)[nH]1 | COc1ccc(C#N)[n-]1 | 1402
trifluoromethyl: COc1ccc(C(F)(F)F)[nH]1 | COc1ccc(C(F)(F)F)[n-]1 | 1423
formyl: COc1ccc(C=O)[nH]1 | COc1ccc(C=O)[n-]1 | 1425
2-thienyl: COc1ccc(-c2cccs2)[nH]1 | COc1ccc(-c2cccs2)[n-]1 | 1435
bromo: COc1ccc(Br)[nH]1 | COc1ccc(Br)[n-]1 | 1435
chloromethyl: COc1ccc(CCl)[nH]1 | COc1ccc(CCl)[n-]1 | 1441
methoxycarbonyl: COC(=O)c1ccc(OC)[nH]1 | COC(=O)c1ccc(OC)[n-]1 | 1442
2-oxopropyl: COc1ccc(CC(C)=O)[nH]1 | COc1ccc(CC(C)=O)[n-]1 | 1450
dimethylphosphino: COc1ccc(P(C)C)[nH]1 | COc1ccc(P(C)C)[n-]1 | 1461
hydroxy: COc1ccc(O)[nH]1 | COc1ccc(O)[n-]1 | 1462
methoxy: COc1ccc(OC)[nH]1 | COc1ccc(OC)[n-]1 | 1472
dimethylamino: COc1ccc(N(C)C)[nH]1 | COc1ccc(N(C)C)[n-]1 | 1473
isopropyl: COc1ccc(C(C)C)[nH]1 | COc1ccc(C(C)C)[n-]1 | 1476
H: COc1ccc[nH]1 | COc1ccc[n-]1 | 1485